Distorted molecules: calculated positions (bohr) and forces (hartree/bohr, ±0.00018); atoms in the order of the SMILES, hydrogens last

N#C[C@H]1CC[C@H](c2ccccc2)CC1

Energy above the relaxed shape: 0.0285 hartree

29
positions, forces
N 2.506 -9.727 1.933 0.0332 -0.1117 0.0521
C 1.957 -7.928 1.012 -0.0336 0.1202 -0.0469
C 1.239 -5.404 0.103 0.0024 0.0172 0.0195
C -1.298 -4.479 1.324 0.0388 0.0093 -0.0107
C -1.974 -1.845 0.340 -0.0005 -0.0174 -0.0036
C 0.191 -0.002 0.901 -0.0382 0.0309 -0.0427
C -0.554 2.660 -0.014 -0.0019 -0.0181 0.0138
C -0.819 4.590 1.718 -0.0028 0.0297 -0.0207
C -1.447 7.030 0.872 0.0033 -0.0011 0.0431
C -1.899 7.491 -1.602 -0.0178 0.0597 -0.0233
C -1.743 5.626 -3.329 0.0110 -0.0510 -0.0028
C -1.075 3.174 -2.518 0.0004 -0.0003 -0.0272
C 2.587 -0.742 -0.347 0.0065 -0.0562 0.0211
C 3.367 -3.413 0.546 0.0003 -0.0129 0.0332
H 0.985 -5.544 -1.874 -0.0062 -0.0020 -0.0251
H -1.004 -4.442 3.342 -0.0015 0.0005 0.0084
H -2.661 -5.845 0.892 -0.0257 -0.0178 -0.0043
H -3.754 -1.294 1.229 0.0039 0.0061 0.0003
H -2.381 -1.985 -1.709 0.0050 0.0037 0.0079
H 0.370 0.108 2.861 0.0081 0.0005 0.0354
H -0.448 4.330 3.650 0.0037 -0.0064 0.0227
H -1.613 8.593 2.219 0.0016 -0.0089 -0.0033
H -2.452 9.428 -2.323 0.0085 -0.0235 0.0152
H -2.092 5.956 -5.268 -0.0034 0.0029 -0.0161
H -0.899 1.641 -3.922 -0.0022 0.0106 0.0075
H 4.089 0.474 0.089 0.0190 0.0223 0.0032
H 2.353 -0.904 -2.308 -0.0038 0.0067 -0.0314
H 3.734 -3.385 2.651 -0.0052 0.0023 -0.0184
H 5.151 -4.117 -0.221 -0.0029 0.0049 -0.0069

O=C(O)C[C@@H]1O[C@H]1F

Energy above the relaxed shape: 0.1400 hartree

13
positions, forces
O -2.459 -2.359 2.176 0.0172 -0.0289 -0.0070
C -0.970 -2.980 0.502 -0.0515 0.2253 0.0246
O -0.323 -5.003 -0.248 0.0186 -0.1939 0.0146
C 0.227 -0.788 -1.190 0.0226 -0.0760 0.0444
C -0.497 1.718 -0.565 0.0214 0.0501 0.0401
O 0.738 3.464 -2.024 0.0540 0.0312 0.0299
C 1.515 3.423 0.892 -0.4086 0.0786 -0.1256
F 0.142 5.413 2.060 0.0501 -0.0300 -0.0107
H -1.061 -6.207 1.164 0.0196 0.0207 -0.0454
H -0.316 -1.110 -3.029 -0.0121 -0.0132 -0.0468
H 2.297 -1.144 -1.116 -0.0111 0.0092 -0.0017
H -2.488 2.226 -0.590 -0.0010 -0.0083 0.0219
H 3.055 2.984 1.183 0.2806 -0.0647 0.0616